# Electron affinities of radicals, calculated (gas phase, 298.15 K, ±0.5 kcal/mol)

radical: anion, electron affinity (kcal/mol)
- C[C](CC(N)=O)S(C)(=O)=O: C[C-](CC(N)=O)S(C)(=O)=O, 49.7
- CC([CH]C(N)=O)S(C)(=O)=O: CC([CH-]C(N)=O)S(C)(=O)=O, 57.0
- CC(CC([NH])=O)S(C)(=O)=O: CC(CC([NH-])=O)S(C)(=O)=O, 80.8
- [CH2]S(=O)(=O)C(C)CC(N)=O: [CH2-]S(=O)(=O)C(C)CC(N)=O, 62.6
- CC([CH]C(N)=O)[N+](=O)[O-]: CC([CH-]C(N)=O)[N+](=O)[O-], 52.5
- CC(CC([NH])=O)[N+](=O)[O-]: CC(CC([NH-])=O)[N+](=O)[O-], 77.9
- CC(CC1CC1)OP([O])(=O)O: CC(CC1CC1)OP(=O)([O-])O, 99.1
- [CH2]S(=O)(=O)OC(C)CC1CC1: [CH2-]S(=O)(=O)OC(C)CC1CC1, 55.7
- CC([CH]C=O)OO: CC([CH-]C=O)OO, 58.6
- CC(CC=O)P([O])(=O)O: CC(CC=O)P(=O)([O-])O, 101.5